# Bond dissociation enthalpies, calculated (isolated molecules, 298.15 K, ±0.5 kcal/mol)

## NCS(=O)(=O)NCBr

bond: radicals formed; bond dissociation enthalpy (kcal/mol)
C-Br: [CH2]NS(=O)(=O)CN + [Br] (bromine atom); 66.6
C-S: [CH2]N + O=[S](=O)NCBr; 69.7
N-S: NC[S](=O)=O + [NH]CBr; 72.5
C-N: [NH]S(=O)(=O)CN + [CH2]Br; 88.6
C-N: [NH2] (amino radical) + [CH2]S(=O)(=O)NCBr; 89.2
C-H: N[CH]S(=O)(=O)NCBr + [H] (hydrogen atom); 90.5
C-H: NCS(=O)(=O)N[CH]Br + [H] (hydrogen atom); 96.6
N-H: NCS(=O)(=O)[N]CBr + [H] (hydrogen atom); 104.1
N-H: [NH]CS(=O)(=O)NCBr + [H] (hydrogen atom); 104.7

## CC(=O)c1ccc(C2CC2)[nH]1

C-C: [CH3] (methyl radical) + O=[C]c1ccc(C2CC2)[nH]1; 87.0
N-H: CC(=O)C1=CC=C(C2CC2)[N]1 + [H] (hydrogen atom); 91.5
C-H: CC(=O)c1ccc([C]2CC2)[nH]1 + [H] (hydrogen atom); 95.3
C-H: [CH2]C(=O)c1ccc(C2CC2)[nH]1 + [H] (hydrogen atom); 96.3
C-H: CC(=O)c1ccc(C2[CH]C2)[nH]1 + [H] (hydrogen atom); 108.4
C-C: C[C]=O (acetyl radical) + [c]1ccc(C2CC2)[nH]1; 111.0
C-H: CC(=O)c1[c]cc(C2CC2)[nH]1 + [H] (hydrogen atom); 119.0
C-H: CC(=O)c1c[c]c(C2CC2)[nH]1 + [H] (hydrogen atom); 119.2
C-C: CC(=O)c1cc[c][nH]1 + [CH]1CC1; 120.2

## CC(=O)Nc1ccc2c(C)c[nH]c2c1

C-N: C[C]=O (acetyl radical) + Cc1c[nH]c2cc([NH])ccc12; 80.9
C-C: [CH3] (methyl radical) + Cc1c[nH]c2cc(N[C]=O)ccc12; 87.6
C-H: [CH2]c1c[nH]c2cc(NC(C)=O)ccc12 + [H] (hydrogen atom); 89.0
N-H: CC(=O)Nc1ccc2c(c1)[N]C=C2C + [H] (hydrogen atom); 89.1
N-H: CC(=O)[N]c1ccc2c(C)c[nH]c2c1 + [H] (hydrogen atom); 93.1
C-H: [CH2]C(=O)Nc1ccc2c(C)c[nH]c2c1 + [H] (hydrogen atom); 97.6
C-N: CC([NH])=O + Cc1c[nH]c2c[c]ccc12; 110.3
C-C: CC(=O)Nc1ccc2[c]c[nH]c2c1 + [CH3] (methyl radical); 110.4
C-H: CC(=O)Nc1c[c]c2c(C)c[nH]c2c1 + [H] (hydrogen atom); 113.1
C-H: CC(=O)Nc1[c]cc2c(C)c[nH]c2c1 + [H] (hydrogen atom); 113.2
C-H: CC(=O)Nc1[c]c2[nH]cc(C)c2cc1 + [H] (hydrogen atom); 114.1
C-H: CC(=O)Nc1ccc2c(C)[c][nH]c2c1 + [H] (hydrogen atom); 119.2

## Cc1cccc(NCS(C)(=O)=O)c1

C-S: [CH2]Nc1cccc(C)c1 + C[S](=O)=O; 63.8
C-S: Cc1cccc(NC[S](=O)=O)c1 + [CH3] (methyl radical); 68.2
C-N: Cc1cccc([NH])c1 + [CH2]S(C)(=O)=O; 76.5
C-H: Cc1cccc(N[CH]S(C)(=O)=O)c1 + [H] (hydrogen atom); 87.7
N-H: Cc1cccc([N]CS(C)(=O)=O)c1 + [H] (hydrogen atom); 88.7
C-H: [CH2]c1cccc(NCS(C)(=O)=O)c1 + [H] (hydrogen atom); 89.9
C-N: Cc1c[c]ccc1 + CS(=O)(=O)C[NH]; 101.9
C-C: [CH3] (methyl radical) + CS(=O)(=O)CNc1c[c]ccc1; 103.5
C-H: [CH2]S(=O)(=O)CNc1cccc(C)c1 + [H] (hydrogen atom); 104.3
C-H: Cc1[c]c(NCS(C)(=O)=O)ccc1 + [H] (hydrogen atom); 112.0
C-H: Cc1cc[c]c(NCS(C)(=O)=O)c1 + [H] (hydrogen atom); 112.4
C-H: Cc1c[c]cc(NCS(C)(=O)=O)c1 + [H] (hydrogen atom); 112.6
C-H: Cc1[c]ccc(NCS(C)(=O)=O)c1 + [H] (hydrogen atom); 113.6